Reaction energies (calculated, isolated molecules, 298.15 K, from a machine-learned potential, ±0.7 kcal/mol)

reaction: type | reaction enthalpy (kcal/mol)
C=CC(OC#N)c1ccncc1 + hydrogen bromide (Br) ⇌ CC(Br)C(OC#N)c1ccncc1: addition of hydrogen bromide to the C=C bond | -18.2
C=CC(OC#N)c1ccncc1 + hydrogen bromide (Br) ⇌ N#COC(CCBr)c1ccncc1: addition of hydrogen bromide to the C=C bond | -18.5
C=CC(OC#N)c1ccncc1 + hydrogen chloride (Cl) ⇌ N#COC(CCCl)c1ccncc1: addition of hydrogen chloride to the C=C bond | -16.3
C=CC(OC#N)c1ccncc1 + chlorine (ClCl) ⇌ C=CC(OC#N)c1ccnc(Cl)c1 + hydrogen chloride (Cl): chlorination of the aromatic ring | -30.3